Reaction enthalpies from bond strengths, calculated (isolated molecules, 298.15 K, bond dissociation enthalpies in kJ/mol, from a machine-learned potential, ±3 kJ/mol):

O=C(Cc1[nH]ncc1Cl)C1CCCC2CCCCCCC21 + hydrogen ([H][H]) -> O=CC1CCCC2CCCCCCC12 + Cc1[nH]ncc1Cl; broken C-C in O=C(Cc1[nH]ncc1Cl)C1CCCC2CCCCCCC21 306, H-H in hydrogen ([H][H]) 435; formed C-H in O=CC1CCCC2CCCCCCC12 365, C-H in Cc1[nH]ncc1Cl 374; ΔH 741 - 739 = 2 kJ/mol

O=C(Cc1cccc2c(Br)nnc(C=NO)c12)c1nnon1 + chlorine (ClCl) -> hydrogen chloride (Cl) + O=C(Cc1cc(Cl)cc2c(Br)nnc(C=NO)c12)c1nnon1; broken H-C in O=C(Cc1cccc2c(Br)nnc(C=NO)c12)c1nnon1 475, Cl-Cl in chlorine (ClCl) 242; formed H-Cl in hydrogen chloride (Cl) 431, C-Cl in O=C(Cc1cc(Cl)cc2c(Br)nnc(C=NO)c12)c1nnon1 404; ΔH 717 - 835 = -118 kJ/mol